Proton affinities, computed (isolated molecules, 298.15 K, from a machine-learned potential, ±2 kJ/mol)

N#CC1CCC(=O)C(Br)C1:

| ion formed | atom | proton affinity (kJ/mol) |
| --- | --- | --- |
| N#CC1CCC(=[OH+])C(Br)C1 | O | 807 |
| [NH+]#CC1CCC(=O)C(Br)C1 | N | 785 |

O=C(O)C(O)C(=O)OCC1CC1:

| ion formed | atom | proton affinity (kJ/mol) |
| --- | --- | --- |
| O=C(O)C(O)C(=[OH+])OCC1CC1 | O | 843 |
| O=C(OCC1CC1)C(O)C(O)=[OH+] | O | 837 |
| O=C(O)C([OH2+])C(=O)OCC1CC1 | O | 813 |
| O=C(O)C(O)C(=O)[OH+]CC1CC1 | O | 778 |